**Computed tautomers (gas phase, 298.15 K, from a machine-learned potential, ±1.7 kJ/mol)**

tautomer A: tautomer B, ΔH (A to B) (kJ/mol), ΔG (A to B) (kJ/mol)
CSCCCCCC=O: CSCCCCC=CO, 37.4, 35.1
NC(=O)CCCCCF: NC(O)=CCCCCF, 97.6, 100.7
NC(=O)CCCCCF: N=C(O)CCCCCF, 49.4, 53.4
NC(=O)CCCCCS: NC(O)=CCCCCS, 99.1, 96.5
NC(=O)CCCCCS: N=C(O)CCCCCS, 49.9, 47.5
O=C(O)CCCCCF: OC(O)=CCCCCF, 103.8, 102.8
O=CCCCCCC=O: O=CCCCCC=CO, 34.6, 37.8
O=CCCCCCC=O: OC=CCCCC=CO, 68.7, 70.2
O=CCCCCCCl: OC=CCCCCCl, 36.2, 37.3
O=CCCCCCS: OC=CCCCCS, 34.2, 34.6
C#CCCCCC(N)=O: C#CCCCC=C(N)O, 88.3, 93.0
C#CCCCCC(N)=O: C#CCCCCC(=N)O, 48.9, 52.4